Computed electron affinities of radicals (isolated molecules, 298.15 K, ±0.02 eV)

| radical | anion | electron affinity (eV) |
| --- | --- | --- |
| CC(CCc1ccccc1)O[O] | CC(CCc1ccccc1)O[O-] | 1.484 |
| CC(C[NH])CCBr | CC(C[NH-])CCBr | 1.050 |
| CC(C[NH])CCC(C)(C)C | CC(C[NH-])CCC(C)(C)C | 0.852 |